**Proton affinities (computed, gas phase, 298.15 K, ±0.4 kcal/mol)**

C=N:

ion formed,atom,proton affinity (kcal/mol)
C=[NH2+],N,207.1

CC#CC=N:

ion formed,atom,proton affinity (kcal/mol)
CC#CC=[NH2+],N,219.3

CC(=O)CC=N:

ion formed,atom,proton affinity (kcal/mol)
CC(=O)CC=[NH2+],N,222.6

CC(=O)OC=N:

ion formed,atom,proton affinity (kcal/mol)
CC(=O)OC=[NH2+],N,215.7

CC(C)C=N:

ion formed,atom,proton affinity (kcal/mol)
CC(C)C=[NH2+],N,220.2

CC=N:

ion formed,atom,proton affinity (kcal/mol)
CC=[NH2+],N,217.2